Calculated forces (±0.009 eV/Å), one bond to hydrogen stretched or pressed. Atoms in the order of the SMILES, hydrogens last

molecule,bond,relaxed length (Å),length (Å),"force on H, away from its neighbour (eV/Å)",energy above the relaxed shape (eV)
C#CC1=CCC[C@@H]1c1ccc(C#N)cc1,C9–H23,1.083,1.407,-4.742,1.039
O=C(O)[C@@H](CF)CB(O)O,O10–H18,0.955,1.242,-6.074,1.195
NC(=O)c1cccc(/C=C\C2CC2)c1,N1–H16,1.003,1.303,-5.809,1.189
C#CCC/N=N/C,C7–H14,1.088,1.196,-2.664,0.161
O=C(O)C[C@@H](O)/C=C/C(=O)[C@H]1CO1,C4–H16,1.090,1.417,-4.506,0.993
O[C@@H]1CC[C@@H](c2ccc(F)cc2)C1,C4–H19,1.088,1.306,-3.917,0.528
COC(=O)[C@@H]1COC(=O)[C@@H]1S(C)(=O)=O,C12–H22,1.087,0.956,6.539,0.375